A distorted molecule: calculated positions (Å), relaxed positions (Å), forces (eV/Å, ±0.009) and work on the way back, half of force times distance (eV); atoms in the order of the SMILES, hydrogens last

N#CCc1cc(-c2ccco2)[nH]n1:

{"atoms": ["N", "C", "C", "C", "C", "C", "C", "C", "C", "C", "O", "N", "N", "H", "H", "H", "H", "H", "H", "H"],
 "positions": [[-2.672, 2.713, -2.642], [-2.859, 1.757, -2.215], [-3.105, 0.363, -1.574], [-1.903, -0.118, -0.815], [-0.698, 0.556, -0.557], [0.045, -0.344, 0.185], [1.366, -0.264, 0.758], [2.319, 0.706, 0.782], [3.417, 0.163, 1.519], [3.05, -1.088, 1.883], [1.797, -1.37, 1.428], [-0.724, -1.447, 0.318], [-1.919, -1.337, -0.284], [-3.967, 0.434, -0.911], [-3.359, -0.346, -2.362], [-0.415, 1.545, -0.869], [2.243, 1.68, 0.335], [4.353, 0.642, 1.746], [3.533, -1.87, 2.439], [-0.483, -2.294, 0.8]],
 "relaxed_positions": [[-2.672, 2.713, -2.642], [-2.875, 1.674, -2.178], [-3.105, 0.363, -1.574], [-1.903, -0.118, -0.815], [-0.698, 0.556, -0.557], [0.045, -0.344, 0.185], [1.366, -0.264, 0.758], [2.319, 0.706, 0.782], [3.417, 0.163, 1.519], [3.05, -1.088, 1.883], [1.797, -1.37, 1.428], [-0.724, -1.447, 0.318], [-1.919, -1.337, -0.284], [-3.967, 0.434, -0.911], [-3.359, -0.346, -2.362], [-0.415, 1.545, -0.869], [2.243, 1.68, 0.335], [4.353, 0.642, 1.746], [3.533, -1.87, 2.439], [-0.483, -2.294, 0.8]],
 "forces": [[2.523, 12.972, -5.795], [-2.892, -15.126, 6.795], [0.296, 1.683, -0.769], [-0.026, 0.187, -0.116], [-0.006, -0.002, 0.001], [0.048, -0.001, 0.026], [-0.031, 0.012, -0.021], [-0.016, -0.005, 0.002], [0.047, 0.031, 0.005], [-0.012, -0.032, 0.011], [0.016, -0.007, 0.008], [0.006, -0.026, 0.013], [-0.035, 0.01, -0.019], [0.054, 0.144, -0.082], [0.035, 0.152, -0.048], [0.004, 0.001, 0.001], [0.004, 0.007, -0.005], [-0.021, -0.011, -0.005], [0.001, 0.005, -0.002], [0.004, 0.006, -0.002]],
 "work": [[0.0], [0.777], [0.0], [0.0], [0.0], [0.0], [0.0], [0.0], [0.0], [0.0], [0.0], [0.0], [0.0], [0.0], [0.0], [0.0], [0.0], [0.0], [0.0], [0.0]]}

Sum of the work: 0.777 eV. Energy above the relaxed shape: 0.718 eV